Reaction enthalpies from bond strengths, calculated (gas phase, 298.15 K, bond dissociation enthalpies in kJ/mol, ±2 kJ/mol)

C#CCC(F)F + O (water) → OCC(F)F + C#C (acetylene): ΔH 65.1 kJ/mol
  broken: C-C in C#CCC(F)F 526.6, O-H in O (water) 496.4
  formed: C-O in OCC(F)F 400.7, C-H in C#C (acetylene) 557.2

CC(=O)Cc1ccc(CN)s1 + CCl (chloromethane) → CCc1ccc(CC(C)=O)s1 + NCl: ΔH 74.8 kJ/mol
  broken: C-N in CC(=O)Cc1ccc(CN)s1 294.7, C-Cl in CCl (chloromethane) 349.7
  formed: C-C in CCc1ccc(CC(C)=O)s1 313.2, N-Cl in NCl 256.4